Isomers (computed, gas phase, 298.15 K):

C5H8BFO2 (±0.008 eV)

{"isomer": "OB(O)/C=C\\C=C/CF", "delta_h_relative_to_the_lowest_isomer_listed_ev": 0.148}
{"isomer": "OB(O)/C=C\\C=C\\CF", "delta_h_relative_to_the_lowest_isomer_listed_ev": 0.052}
{"isomer": "OB(O)/C=C/C=C\\CF", "delta_h_relative_to_the_lowest_isomer_listed_ev": 0.070}
{"isomer": "OB(O)/C=C/C=C/CF", "delta_h_relative_to_the_lowest_isomer_listed_ev": 0.000}

C8H10N2O3 (±0.01 eV)

{"isomer": "C=C(C)[C@H]1C(=O)NC(=O)[C@H]1C(N)=O", "delta_h_relative_to_the_lowest_isomer_listed_ev": 0.121}
{"isomer": "C=C(C)[C@H]1C(=O)NC(=O)[C@@H]1C(N)=O", "delta_h_relative_to_the_lowest_isomer_listed_ev": 0.000}

C5H11BO4 (±0.02 eV)

{"isomer": "C=C(C)CC(O)(O)B(O)O", "delta_h_relative_to_the_lowest_isomer_listed_ev": 0.427}
{"isomer": "CCC(=O)C[C@H](O)B(O)O", "delta_h_relative_to_the_lowest_isomer_listed_ev": 0.000}
{"isomer": "C=CC[C@](O)(OC)B(O)O", "delta_h_relative_to_the_lowest_isomer_listed_ev": 0.992}
{"isomer": "C=CCC(O)(O)CB(O)O", "delta_h_relative_to_the_lowest_isomer_listed_ev": 0.116}